Reaction energies, computed (gas phase, 298.15 K, machine-learned potential, ±0.8 kcal/mol)

{"reaction": "C=CC(C=C)CC(C=C)C(N)=O + hydrogen bromide (Br) ⇌ C=CC(CC(C=C)C(C)Br)C(N)=O", "type": "addition of hydrogen bromide to the C=C bond", "reaction_enthalpy_kcal_per_mol": -18.7}
{"reaction": "C=CC(C=C)CC(C=C)C(N)=O + chlorine (ClCl) ⇌ C=CC(C=C)C(Cl)C(C=C)C(N)=O + hydrogen chloride (Cl)", "type": "chlorination of a saturated carbon", "reaction_enthalpy_kcal_per_mol": -29.5}
{"reaction": "C=CC(C=C)CC(C=C)C(N)=O + bromine (BrBr) ⇌ C=CC(C=C)CC(C(N)=O)C(Br)CBr", "type": "addition of bromine to the C=C bond", "reaction_enthalpy_kcal_per_mol": -28.0}
{"reaction": "C=CC(C=C)CC(C=C)C(N)=O + 1,3-butadiene (C=CC=C) ⇌ C=CC(C=C)CC(C(N)=O)C1CC=CCC1", "type": "Diels-Alder reaction with 1,3-butadiene", "reaction_enthalpy_kcal_per_mol": -38.2}
{"reaction": "C=CC(C=C)CC(C=C)CC(=O)O + methane (C) ⇌ C=CCCC(C=C)C=C + propionic acid (CCC(=O)O)", "type": "exchange of groups with methane", "reaction_enthalpy_kcal_per_mol": 2.7}
{"reaction": "C=CC(C=C)CC(C=C)CC(=O)O + hydrogen chloride (Cl) ⇌ C=CC(CCCl)CC(C=C)CC(=O)O", "type": "addition of hydrogen chloride to the C=C bond", "reaction_enthalpy_kcal_per_mol": -14.6}
{"reaction": "C=CC(C=C)CC(C=C)CC(=O)O + 1,3-butadiene (C=CC=C) ⇌ C=CC(CC(=O)O)CC(C=C)C1CC=CCC1", "type": "Diels-Alder reaction with 1,3-butadiene", "reaction_enthalpy_kcal_per_mol": -40.1}
{"reaction": "C=CC(C=C)CC(C=C)CC(=O)O + chlorine (ClCl) ⇌ C=CC(C=C)C(Cl)C(C=C)CC(=O)O + hydrogen chloride (Cl)", "type": "chlorination of a saturated carbon", "reaction_enthalpy_kcal_per_mol": -31.1}
{"reaction": "C=CC(C=O)CC(C=C)C(=C)C + bromine (BrBr) ⇌ C=CC(CC(C=O)C(Br)CBr)C(=C)C", "type": "addition of bromine to the C=C bond", "reaction_enthalpy_kcal_per_mol": -26.3}
{"reaction": "C=CC(C=O)CC(C=C)C(=C)C + hydrogen chloride (Cl) ⇌ C=CC(C=O)CC(C(=C)C)C(C)Cl", "type": "addition of hydrogen chloride to the C=C bond", "reaction_enthalpy_kcal_per_mol": -17.6}
{"reaction": "C=CC(C=O)CC(C=C)C(=C)C + methylamine (CN) ⇌ C=CC(C=NC)CC(C=C)C(=C)C + water (O)", "type": "imine formation with methylamine", "reaction_enthalpy_kcal_per_mol": -4.3}
{"reaction": "C=CC(C=O)CC(C=C)C(=C)C + 1,3-butadiene (C=CC=C) ⇌ C=CC(C=O)CC(C=C)C1(C)CC=CCC1", "type": "Diels-Alder reaction with 1,3-butadiene", "reaction_enthalpy_kcal_per_mol": -37.4}